**Enthalpies of isomers of C4H11N3O2 (computed, isolated molecules, 298.15 K, from a machine-learned potential, ±1.7 kJ/mol)**

| isomer | enthalpy above the lowest of these (kJ/mol) |
| --- | --- |
| CN(C)CN(C)[N+](=O)[O-] | 418 |
| COCNC(=O)C(N)N | 50 |
| NC(N)C(=O)NCCO | 20 |
| NCCNC(=O)[C@@H](N)O | 3 |
| NCCNC(=O)OCN | 0 |